# Torsional profiles of O=C1NC[C@@H]1CO (computed, isolated molecules, the rest relaxed at each angle, atoms numbered as in the SMILES, hydrogens last, machine-learned potential, ±0.004 eV)

C4-C5-C6-O7 angle (degrees): torsional energy (eV)
-165: 0.133
-150: 0.182
-135: 0.250
-120: 0.304
-105: 0.297
-90: 0.223
-75: 0.122
-60: 0.039
-45: 0.000
-30: 0.016
-15: 0.078
0: 0.144
15: 0.171
30: 0.137
45: 0.071
60: 0.017
75: 0.001
90: 0.026
105: 0.081
120: 0.141
135: 0.169
150: 0.157
165: 0.129
180: 0.116